Calculated tautomeric equilibria (gas phase, 298.15 K, ±0.02 eV)

tautomer A	tautomer B	ΔH (A to B) (eV)	ΔG (A to B) (eV)
COc1ncc(NC(C)=O)cn1	COc1ncc(N=C(C)O)cn1	0.399	0.425
COc1ncc(NC(C)=O)cn1	C=C(O)Nc1cnc(OC)nc1	1.043	1.068
COc1ncc(O)cn1	COC1=NCC(=O)C=N1	0.757	0.741
COc1ncc(OC(C)=O)cn1	C=C(O)Oc1cnc(OC)nc1	1.153	1.179
COc1ncc(S)cn1	COC1=NCC(=S)C=N1	1.098	1.111